One bond to hydrogen stretched or pressed: calculated positions (Å) and forces (eV/Å, ±0.009); atoms in the order of the SMILES, hydrogens last

molecule                      bond     relaxed length (Å)  length (Å)  force on H, away from its neighbour (eV/Å)  energy above the relaxed shape (eV)
C=CCCN(C)/C=C/C#CC            C1–H12   1.07                1.00        3.87                                        0.15
CS(=O)(=O)OCCc1ccc(N)cc1      C7–H20   1.09                1.31        -3.87                                       0.52
C=CO[C@@H](C=O)/C=C/c1ccccc1  C13–H25  1.08                1.19        -2.77                                       0.16
O=C/C=C/C=N\F                 C4–H10   1.08                0.95        6.75                                        0.39
OC[C@@H](O)/C=C\Br            C3–H11   1.10                1.01        3.55                                        0.14
CC(=O)O[C@@H](CC1CCC1)C(C)C   C12–H28  1.09                0.96        6.44                                        0.37

# C=CCCN(C)/C=C/C#CC

C1: at (-2.65, -1.89, 3.40); force (-2.89, 1.51, -1.77)
C2: at (-2.46, -1.14, 2.30); force (-0.10, 0.06, -0.04)
C3: at (-1.13, -0.88, 1.68); force (0.02, -0.01, 0.01)
C4: at (-1.04, -1.50, 0.28); force (0.01, -0.02, 0.04)
N5: at (0.21, -1.23, -0.40); force (0.01, -0.02, 0.00)
C6: at (1.39, -1.85, 0.15); force (0.00, 0.00, 0.02)
C7: at (0.35, 0.02, -0.97); force (-0.02, 0.00, 0.00)
C8: at (1.51, 0.68, -1.18); force (0.01, 0.00, 0.00)
C9: at (1.54, 1.93, -1.87); force (0.01, -0.05, 0.03)
C10: at (1.61, 2.99, -2.44); force (0.00, 0.06, -0.03)
C11: at (1.68, 4.27, -3.14); force (-0.02, -0.02, 0.01)
H12: at (-1.88, -2.30, 3.88); force (2.99, -1.60, 1.87)
H13: at (-3.64, -2.06, 3.80); force (-0.03, 0.04, -0.05)
H14: at (-3.33, -0.71, 1.81); force (0.01, 0.01, -0.02)
H15: at (-0.34, -1.29, 2.32); force (0.00, 0.01, -0.01)
H16: at (-0.96, 0.20, 1.59); force (-0.01, -0.01, 0.00)
H17: at (-1.16, -2.58, 0.36); force (0.00, 0.01, -0.01)
H18: at (-1.85, -1.13, -0.34); force (-0.01, 0.01, -0.01)
H19: at (1.84, -1.26, 0.96); force (-0.01, 0.00, -0.01)
H20: at (1.13, -2.83, 0.53); force (0.00, 0.00, 0.00)
H21: at (2.14, -1.97, -0.63); force (0.00, 0.01, -0.01)
H22: at (-0.58, 0.47, -1.29); force (0.01, 0.00, 0.00)
H23: at (2.45, 0.27, -0.85); force (0.00, 0.00, 0.00)
H24: at (1.11, 5.03, -2.61); force (0.00, 0.00, 0.01)
H25: at (1.28, 4.19, -4.15); force (-0.01, 0.00, -0.01)
H26: at (2.71, 4.61, -3.21); force (0.03, 0.01, 0.00)

# CS(=O)(=O)OCCc1ccc(N)cc1

C1: at (1.21, 0.25, 1.91); force (-0.03, 0.03, -0.01)
S2: at (-0.15, 0.59, 2.97); force (0.05, -0.05, 0.00)
O3: at (0.02, 1.87, 3.54); force (-0.01, 0.03, 0.01)
O4: at (-0.38, -0.56, 3.79); force (-0.01, 0.01, -0.01)
O5: at (-1.35, 0.74, 1.95); force (-0.03, 0.03, -0.06)
C6: at (-2.01, -0.46, 1.48); force (-0.10, -0.25, -0.02)
C7: at (-2.29, -0.28, 0.01); force (-1.70, -2.53, -1.03)
C8: at (-1.03, -0.17, -0.79); force (-0.10, -0.22, -0.04)
C9: at (-0.31, -1.31, -1.17); force (0.04, 0.02, 0.00)
C10: at (0.90, -1.22, -1.83); force (-0.03, 0.00, 0.03)
C11: at (1.44, 0.03, -2.15); force (0.02, 0.00, -0.01)
N12: at (2.69, 0.13, -2.75); force (-0.01, 0.00, -0.01)
C13: at (0.73, 1.18, -1.78); force (0.03, 0.04, -0.01)
C14: at (-0.48, 1.07, -1.12); force (-0.07, 0.01, 0.02)
H15: at (1.34, 1.08, 1.23); force (0.00, -0.01, 0.01)
H16: at (2.08, 0.13, 2.55); force (0.02, 0.00, 0.01)
H17: at (1.02, -0.67, 1.35); force (0.00, -0.02, -0.01)
H18: at (-2.93, -0.57, 2.06); force (0.00, 0.00, -0.01)
H19: at (-1.38, -1.33, 1.67); force (-0.02, 0.02, 0.00)
H20: at (-3.00, -1.31, -0.39); force (2.06, 3.04, 1.21)
H21: at (-2.91, 0.61, -0.13); force (-0.11, -0.15, -0.07)
H22: at (-0.71, -2.29, -0.94); force (-0.02, 0.00, 0.00)
H23: at (1.44, -2.12, -2.11); force (0.01, -0.01, -0.01)
H24: at (2.83, 0.98, -3.28); force (0.00, 0.00, 0.01)
H25: at (2.96, -0.67, -3.29); force (0.00, 0.00, 0.00)
H26: at (1.14, 2.15, -2.02); force (-0.01, -0.02, 0.01)
H27: at (-1.01, 1.97, -0.84); force (0.00, 0.01, -0.01)

# C=CO[C@@H](C=O)/C=C/c1ccccc1

C1: at (0.09, 4.71, -0.28); force (0.00, 0.04, 0.01)
C2: at (0.97, 3.72, -0.43); force (0.05, -0.03, -0.01)
O3: at (0.74, 2.38, -0.34); force (-0.01, 0.01, 0.00)
C4: at (-0.59, 2.00, -0.06); force (0.00, -0.02, 0.01)
C5: at (-1.49, 2.30, -1.25); force (-0.01, 0.01, -0.01)
O6: at (-2.67, 2.47, -1.16); force (0.02, -0.01, 0.00)
C7: at (-0.66, 0.53, 0.19); force (-0.02, 0.04, 0.00)
C8: at (0.37, -0.31, 0.04); force (0.05, -0.03, 0.00)
C9: at (0.34, -1.76, 0.25); force (-0.01, -0.03, 0.00)
C10: at (-0.85, -2.48, 0.39); force (0.01, -0.02, 0.00)
C11: at (-0.83, -3.85, 0.62); force (0.02, 0.03, -0.01)
C12: at (0.38, -4.53, 0.69); force (0.08, -0.08, 0.01)
C13: at (1.57, -3.83, 0.55); force (2.23, -1.24, 0.14)
C14: at (1.55, -2.45, 0.32); force (0.13, 0.00, -0.01)
H15: at (0.45, 5.72, -0.38); force (0.00, -0.01, 0.00)
H16: at (-0.96, 4.56, -0.06); force (-0.01, 0.00, 0.00)
H17: at (2.01, 3.90, -0.65); force (-0.01, 0.00, 0.00)
H18: at (-0.97, 2.55, 0.81); force (0.00, 0.00, 0.00)
H19: at (-0.96, 2.30, -2.22); force (0.00, 0.00, 0.00)
H20: at (-1.64, 0.18, 0.49); force (-0.01, -0.01, 0.00)
H21: at (1.33, 0.11, -0.25); force (-0.01, 0.00, 0.01)
H22: at (-1.80, -1.97, 0.32); force (-0.02, 0.01, 0.00)
H23: at (-1.76, -4.39, 0.72); force (0.02, 0.00, 0.00)
H24: at (0.40, -5.59, 0.87); force (-0.01, 0.01, 0.00)
H25: at (2.61, -4.40, 0.61); force (-2.43, 1.33, -0.15)
H26: at (2.48, -1.91, 0.21); force (-0.03, -0.01, 0.00)

# O=C/C=C/C=N\F

O1: at (-2.87, -0.23, 1.48); force (0.00, -0.01, 0.00)
C2: at (-1.93, -0.56, 0.78); force (0.03, 0.03, -0.01)
C3: at (-0.75, 0.29, 0.57); force (0.01, 0.12, 0.05)
C4: at (0.26, -0.12, -0.21); force (0.28, 5.78, 2.99)
C5: at (1.44, 0.70, -0.42); force (-0.01, 0.09, 0.06)
N6: at (2.46, 0.43, -1.14); force (0.01, 0.04, 0.02)
F7: at (2.31, -0.83, -1.73); force (-0.05, -0.02, 0.01)
H8: at (-1.92, -1.52, 0.24); force (-0.01, -0.03, 0.00)
H9: at (-0.73, 1.25, 1.08); force (-0.02, -0.02, 0.00)
H10: at (0.22, -0.96, -0.65); force (-0.27, -5.99, -3.09)
H11: at (1.51, 1.67, 0.06); force (0.02, -0.01, -0.02)

# OC[C@@H](O)/C=C\Br

O1: at (-1.24, -2.06, -0.21); force (0.02, -0.01, 0.02)
C2: at (-1.05, -0.67, 0.04); force (-0.07, 0.05, -0.06)
C3: at (0.36, -0.25, -0.37); force (-2.23, 1.58, -1.93)
O4: at (0.59, -0.62, -1.71); force (0.01, -0.03, -0.12)
C5: at (0.53, 1.23, -0.26); force (-0.05, 0.03, -0.03)
C6: at (0.85, 1.90, 0.84); force (0.00, 0.02, -0.02)
Br7: at (1.18, 1.08, 2.51); force (0.00, -0.02, 0.00)
H8: at (-0.82, -2.55, 0.49); force (-0.01, 0.00, 0.00)
H9: at (-1.77, -0.14, -0.58); force (0.00, -0.01, 0.02)
H10: at (-1.23, -0.42, 1.09); force (0.00, 0.00, 0.00)
H11: at (1.02, -0.72, 0.24); force (2.33, -1.64, 2.12)
H12: at (0.21, -1.50, -1.82); force (0.00, 0.01, 0.00)
H13: at (0.36, 1.79, -1.17); force (-0.01, 0.02, 0.00)
H14: at (0.95, 2.98, 0.87); force (0.00, 0.00, 0.01)

# CC(=O)O[C@@H](CC1CCC1)C(C)C

C1: at (0.62, 0.85, 3.31); force (0.02, 0.01, -0.03)
C2: at (-0.08, 0.93, 1.99); force (-0.01, 0.02, -0.03)
O3: at (-0.59, 1.92, 1.53); force (0.01, -0.01, 0.01)
O4: at (-0.05, -0.26, 1.37); force (0.01, 0.00, 0.01)
C5: at (-0.67, -0.37, 0.07); force (-0.02, -0.03, 0.01)
C6: at (0.43, -0.57, -0.96); force (-0.03, 0.00, 0.01)
C7: at (1.28, 0.66, -1.14); force (0.03, 0.00, -0.01)
C8: at (0.63, 1.92, -1.76); force (-0.02, -0.03, -0.02)
C9: at (1.96, 2.18, -2.51); force (0.00, 0.03, -0.03)
C10: at (2.31, 0.69, -2.29); force (0.02, -0.02, 0.01)
C11: at (-1.71, -1.49, 0.13); force (-0.05, 0.04, 0.12)
C12: at (-1.09, -2.86, 0.42); force (-3.87, 1.70, 4.40)
C13: at (-2.79, -1.16, 1.16); force (-0.01, 0.02, -0.04)
H14: at (0.16, 0.08, 3.93); force (-0.01, -0.02, 0.02)
H15: at (1.66, 0.58, 3.16); force (-0.01, 0.00, 0.00)
H16: at (0.56, 1.82, 3.81); force (0.00, 0.01, 0.01)
H17: at (-1.19, 0.57, -0.13); force (0.00, 0.01, -0.01)
H18: at (1.05, -1.42, -0.67); force (0.01, -0.01, 0.00)
H19: at (-0.04, -0.83, -1.92); force (0.00, 0.00, 0.00)
H20: at (1.77, 0.93, -0.20); force (0.00, 0.00, 0.00)
H21: at (0.26, 2.69, -1.08); force (-0.01, 0.01, 0.01)
H22: at (-0.16, 1.64, -2.46); force (0.01, 0.01, 0.01)
H23: at (2.61, 2.83, -1.93); force (0.00, 0.00, 0.00)
H24: at (1.90, 2.55, -3.53); force (0.00, -0.01, 0.03)
H25: at (1.97, 0.08, -3.13); force (0.00, 0.01, 0.00)
H26: at (3.35, 0.44, -2.06); force (-0.02, 0.00, 0.00)
H27: at (-2.17, -1.52, -0.86); force (0.00, -0.01, -0.02)
H28: at (-0.48, -3.13, -0.27); force (4.09, -1.78, -4.65)
H29: at (-0.55, -2.84, 1.36); force (-0.08, 0.03, 0.08)
H30: at (-1.87, -3.62, 0.49); force (-0.06, 0.03, 0.09)
H31: at (-2.37, -1.17, 2.17); force (0.01, 0.00, 0.00)
H32: at (-3.59, -1.90, 1.12); force (0.00, 0.00, 0.00)
H33: at (-3.22, -0.18, 0.97); force (-0.01, 0.00, 0.00)